Computed positions (Å), molecules relaxed and distorted. Atoms in the order of the SMILES, hydrogens last

# COP(OC)OCO

Relaxed:
atom,x (Å),y (Å),z (Å)
C1,0.183,2.358,-0.191
O2,-0.377,1.689,0.949
P3,-0.745,0.135,0.913
O4,0.656,-0.588,0.422
C5,1.565,-0.948,1.464
O6,-1.470,0.090,-0.541
C7,-1.619,-1.183,-1.158
O8,-0.562,-1.460,-2.013
H9,0.973,1.756,-0.637
H10,0.589,3.296,0.171
H11,-0.593,2.542,-0.928
H12,1.036,-1.410,2.298
H13,2.101,-0.071,1.821
H14,2.271,-1.658,1.044
H15,-1.722,-1.949,-0.382
H16,-2.519,-1.141,-1.761
H17,0.234,-1.456,-1.471

0.847 eV higher:
atom,x (Å),y (Å),z (Å)
C1,0.230,2.298,-0.137
O2,-0.332,1.716,0.943
P3,-0.731,0.155,0.873
O4,0.625,-0.651,0.455
C5,1.525,-0.887,1.462
O6,-1.401,0.173,-0.537
C7,-1.589,-1.153,-1.158
O8,-0.647,-1.410,-2.036
H9,1.018,1.742,-0.629
H10,0.644,3.248,0.180
H11,-0.549,2.570,-0.821
H12,1.078,-1.433,2.300
H13,2.128,-0.087,1.909
H14,2.219,-1.673,1.001
H15,-1.751,-1.949,-0.353
H16,-2.540,-1.200,-1.752
H17,0.210,-1.477,-1.503

# C=C(C)/C=C(\O)CBr

Relaxed:
atom,x (Å),y (Å),z (Å)
C1,-0.539,-0.275,1.958
C2,-0.952,0.051,0.724
C3,-2.245,0.777,0.494
C4,-0.181,-0.278,-0.482
C5,1.144,-0.106,-0.617
O6,1.968,0.380,0.342
C7,1.864,-0.391,-1.879
Br8,3.029,-1.950,-1.687
H9,0.353,-0.867,2.123
H10,-1.119,0.001,2.828
H11,-2.772,0.954,1.428
H12,-2.893,0.195,-0.164
H13,-2.067,1.734,0.002
H14,-0.727,-0.616,-1.353
H15,1.435,0.589,1.118
H16,2.524,0.426,-2.150
H17,1.180,-0.623,-2.684

3.669 eV higher:
atom,x (Å),y (Å),z (Å)
C1,-0.537,-0.337,1.910
C2,-0.995,0.033,0.721
C3,-2.221,0.772,0.535
C4,-0.115,-0.282,-0.345
C5,1.122,-0.118,-0.670
O6,1.940,0.411,0.317
C7,1.997,-0.275,-1.894
Br8,3.082,-2.056,-1.635
H9,0.431,-0.813,2.141
H10,-1.118,-0.149,2.863
H11,-2.695,0.887,1.474
H12,-2.843,0.232,-0.117
H13,-2.140,1.731,0.049
H14,-0.701,-0.692,-1.261
H15,1.607,0.580,1.088
H16,2.449,0.410,-2.165
H17,1.071,-0.733,-2.632

# N#C/C=C/C(=O)OCCl

Relaxed:
atom,x (Å),y (Å),z (Å)
N1,-0.084,-1.757,-4.153
C2,-0.006,-1.060,-3.233
C3,0.087,-0.185,-2.108
C4,-0.123,-0.614,-0.860
C5,-0.013,0.351,0.257
O6,0.250,1.517,0.149
O7,-0.263,-0.269,1.436
C8,-0.147,0.546,2.580
Cl9,1.538,0.646,3.120
H10,0.334,0.851,-2.291
H11,-0.369,-1.640,-0.629
H12,-0.718,0.060,3.359
H13,-0.485,1.554,2.371

0.235 eV higher:
atom,x (Å),y (Å),z (Å)
N1,-0.065,-1.765,-4.152
C2,0.002,-1.087,-3.251
C3,0.095,-0.154,-2.095
C4,-0.104,-0.605,-0.890
C5,0.030,0.333,0.254
O6,0.225,1.500,0.164
O7,-0.243,-0.283,1.447
C8,-0.134,0.537,2.578
Cl9,1.542,0.635,3.136
H10,0.321,0.867,-2.301
H11,-0.382,-1.667,-0.624
H12,-0.694,0.047,3.368
H13,-0.463,1.569,2.374

# CC/C=C/C(=O)OCCO

Relaxed:
atom,x (Å),y (Å),z (Å)
C1,3.032,-0.171,2.122
C2,2.828,-1.182,1.007
C3,1.524,-1.085,0.285
C4,0.555,-0.202,0.542
C5,-0.684,-0.215,-0.256
O6,-0.932,-0.994,-1.153
O7,-1.515,0.758,0.134
C8,-2.811,0.810,-0.499
C9,-2.779,1.326,-1.926
O10,-2.655,0.322,-2.905
H11,2.275,-0.281,2.898
H12,4.008,-0.307,2.583
H13,2.980,0.849,1.743
H14,2.919,-2.199,1.399
H15,3.627,-1.092,0.265
H16,1.350,-1.791,-0.518
H17,0.628,0.545,1.319
H18,-3.369,1.492,0.136
H19,-3.267,-0.179,-0.467
H20,-3.724,1.833,-2.123
H21,-1.981,2.073,-2.006
H22,-2.004,-0.311,-2.575

1.800 eV higher:
atom,x (Å),y (Å),z (Å)
C1,2.967,-0.193,2.163
C2,2.833,-1.170,1.059
C3,1.537,-1.109,0.319
C4,0.572,-0.226,0.556
C5,-0.664,-0.189,-0.202
O6,-0.952,-0.960,-1.121
O7,-1.504,0.720,0.111
C8,-2.731,0.881,-0.532
C9,-2.744,1.312,-1.949
O10,-2.686,0.386,-2.816
H11,2.290,-0.313,2.901
H12,4.031,-0.278,2.622
H13,2.964,0.941,1.726
H14,2.914,-2.227,1.368
H15,3.604,-1.057,0.261
H16,1.327,-1.794,-0.528
H17,0.566,0.517,1.323
H18,-3.360,1.482,0.164
H19,-3.264,-0.181,-0.475
H20,-3.723,1.800,-2.077
H21,-2.012,1.958,-2.053
H22,-1.986,-0.314,-2.642